Calculated positions (Å), relaxed molecules. Atoms in the order of the SMILES, hydrogens last

O=CC(O)(O)CC(=O)O

| atom | x (Å) | y (Å) | z (Å) |
| --- | --- | --- | --- |
| O1 | 1.638 | 1.821 | -1.822 |
| C2 | 1.338 | 1.528 | -0.693 |
| C3 | 0.696 | 0.182 | -0.361 |
| O4 | 0.408 | -0.511 | -1.530 |
| O5 | 1.662 | -0.443 | 0.433 |
| C6 | -0.619 | 0.380 | 0.388 |
| C7 | -1.207 | -0.943 | 0.799 |
| O8 | -0.567 | -1.901 | 1.161 |
| O9 | -2.544 | -0.941 | 0.755 |
| H10 | 1.544 | 2.189 | 0.161 |
| H11 | 1.002 | -0.177 | -2.214 |
| H12 | 1.247 | -1.238 | 0.799 |
| H13 | -1.332 | 0.918 | -0.231 |
| H14 | -0.437 | 0.952 | 1.299 |
| H15 | -2.832 | -1.814 | 1.055 |

NC(=O)c1ccc(C(F)(F)F)cc1

| atom | x (Å) | y (Å) | z (Å) |
| --- | --- | --- | --- |
| N1 | 1.781 | 2.095 | 2.080 |
| C2 | 2.075 | 1.354 | 0.974 |
| O3 | 3.190 | 1.319 | 0.491 |
| C4 | 0.946 | 0.554 | 0.398 |
| C5 | -0.196 | 0.222 | 1.123 |
| C6 | -1.211 | -0.520 | 0.533 |
| C7 | -1.081 | -0.925 | -0.790 |
| C8 | -2.162 | -1.756 | -1.419 |
| F9 | -3.367 | -1.466 | -0.919 |
| F10 | -2.222 | -1.576 | -2.741 |
| F11 | -1.958 | -3.065 | -1.212 |
| C12 | 0.061 | -0.609 | -1.519 |
| C13 | 1.074 | 0.125 | -0.922 |
| H14 | 0.832 | 2.344 | 2.285 |
| H15 | 2.501 | 2.721 | 2.393 |
| H16 | -0.293 | 0.513 | 2.161 |
| H17 | -2.095 | -0.779 | 1.095 |
| H18 | 0.150 | -0.931 | -2.547 |
| H19 | 1.974 | 0.378 | -1.461 |

C=C[C@@H](N/C=C/[C@H]1CO1)C(C)(C)C

| atom | x (Å) | y (Å) | z (Å) |
| --- | --- | --- | --- |
| C1 | -0.790 | -1.350 | -2.037 |
| C2 | -1.188 | -0.378 | -1.220 |
| C3 | -0.591 | -0.116 | 0.136 |
| N4 | 0.015 | 1.207 | 0.187 |
| C5 | 1.190 | 1.476 | -0.489 |
| C6 | 2.065 | 0.597 | -1.001 |
| C7 | 3.324 | 1.057 | -1.601 |
| C8 | 4.489 | 0.181 | -1.735 |
| O9 | 3.684 | 0.483 | -2.875 |
| C10 | -1.587 | -0.299 | 1.306 |
| C11 | -2.697 | 0.751 | 1.275 |
| C12 | -0.824 | -0.191 | 2.625 |
| C13 | -2.210 | -1.691 | 1.209 |
| H14 | -1.227 | -1.483 | -3.016 |
| H15 | -0.010 | -2.043 | -1.746 |
| H16 | -1.961 | 0.311 | -1.546 |
| H17 | 0.213 | -0.839 | 0.300 |
| H18 | -0.645 | 1.965 | 0.162 |
| H19 | 1.420 | 2.534 | -0.545 |
| H20 | 1.879 | -0.467 | -1.007 |
| H21 | 3.509 | 2.125 | -1.544 |
| H22 | 5.486 | 0.605 | -1.747 |
| H23 | 4.416 | -0.841 | -1.382 |
| H24 | -3.411 | 0.551 | 2.075 |
| H25 | -2.309 | 1.758 | 1.439 |
| H26 | -3.245 | 0.737 | 0.332 |
| H27 | -0.332 | 0.776 | 2.717 |
| H28 | -1.507 | -0.317 | 3.465 |
| H29 | -0.059 | -0.966 | 2.691 |
| H30 | -1.437 | -2.460 | 1.165 |
| H31 | -2.832 | -1.792 | 0.321 |
| H32 | -2.829 | -1.882 | 2.086 |

CC/C=N/OC(=O)CCl

| atom | x (Å) | y (Å) | z (Å) |
| --- | --- | --- | --- |
| C1 | 1.953 | 0.524 | 1.219 |
| C2 | 0.679 | 0.813 | 1.994 |
| C3 | -0.579 | 0.496 | 1.259 |
| N4 | -0.531 | 0.023 | 0.079 |
| O5 | -1.856 | -0.191 | -0.388 |
| C6 | -1.909 | -0.701 | -1.655 |
| O7 | -2.980 | -0.917 | -2.130 |
| C8 | -0.571 | -0.940 | -2.323 |
| Cl9 | -0.786 | -1.599 | -3.945 |
| H10 | 2.014 | -0.529 | 0.948 |
| H11 | 1.991 | 1.104 | 0.299 |
| H12 | 2.823 | 0.775 | 1.821 |
| H13 | 0.634 | 1.865 | 2.286 |
| H14 | 0.661 | 0.249 | 2.930 |
| H15 | -1.542 | 0.670 | 1.735 |
| H16 | 0.018 | -1.636 | -1.736 |
| H17 | -0.018 | -0.009 | -2.392 |